Enthalpies of isomers (calculated, isolated molecules, 298.15 K)

**C10H8ClN5O3S2 (±0.3 kcal/mol)**

isomer: enthalpy above the lowest of these (kcal/mol)
CS(=O)(=O)c1nnc(NC(=O)c2ncc(/C=C/Cl)cn2)s1: 0.0
CS(=O)(=O)c1nnc(NC(=O)c2ncc(/C=C\Cl)cn2)s1: 0.2

**C11H21N (±0.5 kcal/mol)**

CN[C@@H]1CCC[C@@H]2CCCC[C@H]21: 0.0
C1CCN[C@@H]2CCCC[C@H]2CC1: 8.6
C=C[C@@H]1CCC[C@H](C(C)(C)C)N1: 15.1
NC[C@H]1CC[C@H](C2CCC2)CC1: 19.8
C=CC1CCN(C(C)(C)C)CC1: 22.4
C=C[C@@H](CC)N/C=C/C(C)(C)C: 31.3
C=C[C@@H]1CCCCC[C@@H](NC)C1: 31.4
CN(C)[C@@H]1C[C@H]1/C=C/C(C)(C)C: 43.9

**C10H8BrF (±0.5 kcal/mol)**

Fc1ccc(/C=C/C=C\Br)cc1: 0.0
C=C(/C=C/Br)c1ccc(F)cc1: 3.5
Fc1ccc([C@@H]2C=C(Br)C2)cc1: 12.3

**C5H8O3Si (±0.19 kcal/mol)**

O=C[C@@H](/C=C/[SiH3])C(=O)O: 0.0
O=C[C@@H](/C=C\[SiH3])C(=O)O: 1.4

**C8H16N2O3S (±0.2 kcal/mol)**

CN(C)[C@@]1(/C=N/O)SOC[C@H]1CCO: 0.0
CN(C)[C@@]1(/C=N\O)SOC[C@@H]1CCO: 0.0
CN(C)[C@@]1(/C=N/O)SOC[C@@H]1CCO: 1.1
CN(C)[C@@]1(/C=N\O)SOC[C@H]1CCO: 3.1

**C8H10O3S (±0.2 kcal/mol)**

C=C[C@@H](S/C=C/C=O)C(=O)OC: 0.0
C=C[C@@H](S/C=C\C=O)C(=O)OC: 0.5

**C8H10O3 (±0.5 kcal/mol)**

O=C(O)[C@H]1C=C[C@@H](CO)C=C1: 0.0
CC(=O)CC1=C[C@@H](C(=O)O)C1: 9.6
COC(=O)[C@@H]1C=C(C(C)=O)C1: 19.7
CC(=O)CC1=C[C@@H]1OC(C)=O: 35.1
COC(=O)[C@@H]1C=C1CC(C)=O: 40.5
COC(=O)C1=C[C@@H]1CC(C)=O: 46.4

**C11H11FO2 (±0.6 kcal/mol)**

O=C(/C=C(\O)c1ccccc1)CCF: 0.0
O=C(F)/C=C/[C@@H](O)Cc1ccccc1: 1.4
Cc1ccc(C(=O)CC(=O)CF)cc1: 2.8
C=C[C@@H](O)O/C=C\c1ccc(F)cc1: 31.9
CO/C=C/[C@@H](C=O)c1ccc(F)cc1: 32.2